Calculated bond strengths of O=C(O)Cc1ccco1 (gas phase, 298.15 K, machine-learned potential, ±2 kJ/mol):

bond: radicals formed, bond dissociation enthalpy (kJ/mol)
C-O: O=[C]Cc1ccco1 + [OH], 457.6
C-C: O=[C]O + [CH2]c1ccco1, 316.8
C-C: [CH2]C(=O)O + [c]1ccco1, 445.7
O-H: [O]C(=O)Cc1ccco1 + [H], 457.4
C-H: O=C(O)[CH]c1ccco1 + [H], 329.8
C-H: O=C(O)Cc1[c]cco1 + [H], 502.1
C-H: O=C(O)Cc1c[c]co1 + [H], 502.2
C-H: O=C(O)Cc1cc[c]o1 + [H], 502.0